Calculated bond dissociation enthalpy by substituent (gas phase, 298.15 K, ±0.5 kcal/mol):

substituent	molecule	product	bond dissociation enthalpy (kcal/mol)
vinyl	C=CCC(N)CO	[CH2]C=C + N[CH]CO	69.5
4-fluorophenyl	NC(CO)Cc1ccc(F)cc1	N[CH]CO + [CH2]c1ccc(F)cc1	72.9
phenyl	NC(CO)Cc1ccccc1	N[CH]CO + [CH2]c1ccccc1	73.1
ethynyl	C#CCC(N)CO	C#C[CH2] + N[CH]CO	74.2
methylthio	CSCC(N)CO	[CH2]SC + N[CH]CO	77.2
cyano	N#CCC(N)CO	[CH2]C#N + N[CH]CO	78.5
acetyl	CC(=O)CC(N)CO	[CH2]C(C)=O + N[CH]CO	80.0
cyclopropyl	NC(CO)CC1CC1	N[CH]CO + [CH2]C1CC1	81.4
ethyl	CCCC(N)CO	[CH2]CC + N[CH]CO	83.9
acetoxy	CC(=O)OCC(N)CO	[CH2]OC(C)=O + N[CH]CO	84.7
H	CC(N)CO	[CH3] + N[CH]CO	84.8
aminomethyl	NCCC(N)CO	[CH2]CN + N[CH]CO	85.0
hydroxymethyl	NC(CO)CCO	N[CH]CO + [CH2]CO	85.6

substituent	molecule	product	bond dissociation enthalpy (kcal/mol)
propynyl	CC#CCC(CC=O)C(C)(C)C	CC#C[CH]C(CC=O)C(C)(C)C + [H]	88.4
formyl	CC(C)(C)C(CC=O)CC=O	CC(C)(C)C([CH]C=O)CC=O + [H]	89.6
carboxy	CC(C)(C)C(CC=O)CC(=O)O	CC(C)(C)C([CH]C(=O)O)CC=O + [H]	92.9
chloromethyl	CC(C)(C)C(CC=O)CCCl	CC(C)(C)C([CH]CCl)CC=O + [H]	96.2
allyl	C=CCCC(CC=O)C(C)(C)C	C=CC[CH]C(CC=O)C(C)(C)C + [H]	97.1
H	CC(CC=O)C(C)(C)C	[CH2]C(CC=O)C(C)(C)C + [H]	101.6

substituent	molecule	product	bond dissociation enthalpy (kcal/mol)
benzyl	OCc1cncc(Cc2ccccc2)c1	OCc1[c]ncc(Cc2ccccc2)c1 + [H]	106.8
hydroxymethyl	OCc1cncc(CO)c1	OCc1[c]ncc(CO)c1 + [H]	106.8
trifluoromethyl	OCc1cncc(C(F)(F)F)c1	OCc1[c]ncc(C(F)(F)F)c1 + [H]	106.8
methylsulfonyl	CS(=O)(=O)c1cncc(CO)c1	CS(=O)(=O)c1cn[c]c(CO)c1 + [H]	106.9
tert-butyl	CC(C)(C)c1cncc(CO)c1	CC(C)(C)c1cn[c]c(CO)c1 + [H]	106.9
H	OCc1cccnc1	OCc1[c]nccc1 + [H]	106.9
aminomethyl	NCc1cncc(CO)c1	NCc1cn[c]c(CO)c1 + [H]	107.0
isopropyl	CC(C)c1cncc(CO)c1	CC(C)c1cn[c]c(CO)c1 + [H]	107.0
carboxy	O=C(O)c1cncc(CO)c1	O=C(O)c1cn[c]c(CO)c1 + [H]	107.0
methyl	Cc1cncc(CO)c1	Cc1cn[c]c(CO)c1 + [H]	107.0
methoxycarbonyl	COC(=O)c1cncc(CO)c1	COC(=O)c1cn[c]c(CO)c1 + [H]	107.0
carbamoyl	NC(=O)c1cncc(CO)c1	NC(=O)c1cn[c]c(CO)c1 + [H]	107.0
vinyl	C=Cc1cncc(CO)c1	C=Cc1cn[c]c(CO)c1 + [H]	107.1
cyano	N#Cc1cncc(CO)c1	N#Cc1cn[c]c(CO)c1 + [H]	107.1
ethyl	CCc1cncc(CO)c1	CCc1cn[c]c(CO)c1 + [H]	107.1
acetyl	CC(=O)c1cncc(CO)c1	CC(=O)c1cn[c]c(CO)c1 + [H]	107.2
cyclopropyl	OCc1cncc(C2CC2)c1	OCc1[c]ncc(C2CC2)c1 + [H]	107.2
ethynyl	C#Cc1cncc(CO)c1	C#Cc1cn[c]c(CO)c1 + [H]	107.2
formyl	O=Cc1cncc(CO)c1	O=Cc1cn[c]c(CO)c1 + [H]	107.2
phenyl	OCc1cncc(-c2ccccc2)c1	OCc1[c]ncc(-c2ccccc2)c1 + [H]	107.3
nitro	O=[N+]([O-])c1cncc(CO)c1	O=[N+]([O-])c1cn[c]c(CO)c1 + [H]	107.4
bromo	OCc1cncc(Br)c1	OCc1[c]ncc(Br)c1 + [H]	107.5
acetoxy	CC(=O)Oc1cncc(CO)c1	CC(=O)Oc1cn[c]c(CO)c1 + [H]	107.5
chloro	OCc1cncc(Cl)c1	OCc1[c]ncc(Cl)c1 + [H]	107.6
methylthio	CSc1cncc(CO)c1	CSc1cn[c]c(CO)c1 + [H]	107.6
mercapto	OCc1cncc(S)c1	OCc1[c]ncc(S)c1 + [H]	107.7
acetamido	CC(=O)Nc1cncc(CO)c1	CC(=O)Nc1cn[c]c(CO)c1 + [H]	107.8
fluoro	OCc1cncc(F)c1	OCc1[c]ncc(F)c1 + [H]	107.8
hydroxy	OCc1cncc(O)c1	OCc1[c]ncc(O)c1 + [H]	107.9
dimethylamino	CN(C)c1cncc(CO)c1	CN(C)c1cn[c]c(CO)c1 + [H]	108.0
amino	Nc1cncc(CO)c1	Nc1cn[c]c(CO)c1 + [H]	108.0
methoxy	COc1cncc(CO)c1	COc1cn[c]c(CO)c1 + [H]	108.4